Calculated isomers of C12H21BN4O3 (isolated molecules, 298.15 K, ±0.3 kcal/mol):

isomer                                                ΔH relative to the lowest isomer listed (kcal/mol)
CCO/C(=C\[C@@H]1CN[C@@H](B(O)O)[C@H](C)C1)c1nc[nH]n1  0.0
CCO/C(=C/[C@@H]1CN[C@H](B(O)O)[C@H](C)C1)c1nc[nH]n1   0.3
CCO/C(=C/[C@@H]1CN[C@@H](B(O)O)[C@H](C)C1)c1nc[nH]n1  1.4